## Proton affinities (computed, isolated molecules, 298.15 K, machine-learned potential, ±0.019 eV)

### CSCC=CCO

ion formed: atom; proton affinity (eV)
C[SH+]CC=CCO: S; 8.847

### CSCC=CCc1ccccc1

C[SH+]CC=CCc1ccccc1: S; 8.901

### CSCC=CF

C[SH+]CC=CF: S; 8.672

### CSCC=CN

CSCC=C[NH3+]: N; 9.339
C[SH+]CC=CN: S; 9.026